Isomers (calculated, isolated molecules, 298.15 K)

C12H17NO (±0.2 kcal/mol)

{"isomer": "COC/C=C\\c1cccc(N(C)C)c1", "relative_enthalpy_kcal_per_mol": 1.2}
{"isomer": "COC/C=C/c1cccc(N(C)C)c1", "relative_enthalpy_kcal_per_mol": 0.0}

C8H8F3N (±0.5 kcal/mol)

{"isomer": "CCc1ccnc(C(F)(F)F)c1", "relative_enthalpy_kcal_per_mol": 0.7}
{"isomer": "CCc1cc(C(F)(F)F)ccn1", "relative_enthalpy_kcal_per_mol": 0.0}